Computed bonds broken and formed (gas phase, 298.15 K, bond dissociation enthalpies in kcal/mol, ±0.5 kcal/mol):

OB(O)C1(N=Nc2ccccc2)CCO1 + hydrogen chloride, Cl → OB(O)C1(N=Nc2ccccc2Cl)CCO1 + hydrogen, [H][H]
Broken: C-H in OB(O)C1(N=Nc2ccccc2)CCO1 114.8, Cl-H in hydrogen chloride, Cl 103.0
Formed: C-Cl in OB(O)C1(N=Nc2ccccc2Cl)CCO1 95.4, H-H in hydrogen, [H][H] 104.1
ΔH = 217.8 - 199.5 = 18.3 kcal/mol

O=C(O)C=C=CCC(F)(F)F + hydrogen fluoride, F → FC=C=CCC(F)(F)F + formic acid, O=CO
Broken: C-C in O=C(O)C=C=CCC(F)(F)F 82.4, F-H in hydrogen fluoride, F 136.3
Formed: C-F in FC=C=CCC(F)(F)F 97.5, C-H in formic acid, O=CO 98.4
ΔH = 218.7 - 195.9 = 22.8 kcal/mol

CSCC(=N)O + ammonia, N → CSCC(=N)N + water, O
Broken: C-O in CSCC(=N)O 108.8, N-H in ammonia, N 107.2
Formed: C-N in CSCC(=N)N 98.9, O-H in water, O 118.6
ΔH = 216.0 - 217.5 = -1.5 kcal/mol